## Electron affinities of radicals (computed, gas phase, 298.15 K, machine-learned potential, ±0.4 kcal/mol)

radical: anion; electron affinity (kcal/mol)
[NH]CCSC1CC1: [NH-]CCSC1CC1; 23.2